Bond dissociation enthalpies (calculated, isolated molecules, 298.15 K, ±0.6 kcal/mol)

CS(=O)(=O)CNC(=O)CCN

bond  radicals formed                  bond dissociation enthalpy (kcal/mol)
C-S   C[S](=O)=O + [CH2]NC(=O)CCN      66.7
C-S   [CH3] + NCCC(=O)NC[S](=O)=O      71.0
C-C   [CH2]C(=O)NCS(C)(=O)=O + [CH2]N  82.4
C-N   [CH2]CC(=O)NCS(C)(=O)=O + [NH2]  89.4
C-H   CS(=O)(=O)[CH]NC(=O)CCN + [H]    93.3
C-H   CS(=O)(=O)CNC(=O)C[CH]N + [H]    93.4
C-C   CS(=O)(=O)CN[C]=O + [CH2]CN      93.7
C-H   CS(=O)(=O)CNC(=O)[CH]CN + [H]    96.0
C-N   CS(=O)(=O)C[NH] + NCC[C]=O       100.8
N-H   CS(=O)(=O)CNC(=O)CC[NH] + [H]    100.9
C-N   [CH2]S(C)(=O)=O + [NH]C(=O)CCN   101.8
C-H   [CH2]S(=O)(=O)CNC(=O)CCN + [H]   103.9
N-H   CS(=O)(=O)C[N]C(=O)CCN + [H]     112.8

CC(C)(C)C=CCCc1ccccc1

bond  radicals formed                   bond dissociation enthalpy (kcal/mol)
C-C   [CH2]C=CC(C)(C)C + [CH2]c1ccccc1  64.0
C-C   [CH3] + C[C](C)C=CCCc1ccccc1      73.7
C-H   CC(C)(C)C=C[CH]Cc1ccccc1 + [H]    86.8
C-H   CC(C)(C)C=CC[CH]c1ccccc1 + [H]    88.6
C-C   C[C](C)C + [CH]=CCCc1ccccc1       98.7
C-C   [CH]=CC(C)(C)C + [CH2]Cc1ccccc1   101.5
C-H   [CH2]C(C)(C)C=CCCc1ccccc1 + [H]   102.5
C-C   [CH2]CC=CC(C)(C)C + [c]1ccccc1    103.7
C-H   CC(C)(C)C=[C]CCc1ccccc1 + [H]     107.8
C-H   CC(C)(C)[C]=CCCc1ccccc1 + [H]     108.4
C-H   CC(C)(C)C=CCCc1[c]cccc1 + [H]     112.3
C-H   CC(C)(C)C=CCCc1c[c]ccc1 + [H]     112.4
C-H   CC(C)(C)C=CCCc1cc[c]cc1 + [H]     112.8

C[Si](C)(C)c1cnc(Oc2ccccc2)s1

bond  radicals formed                          bond dissociation enthalpy (kcal/mol)
C-O   C[Si](C)(C)c1cnc([O])s1 + [c]1ccccc1     70.4
C-O   C[Si](C)(C)c1cn[c]s1 + [O]c1ccccc1       80.1
C-Si  [CH3] + C[Si](C)c1cnc(Oc2ccccc2)s1       92.0
C-H   [CH2][Si](C)(C)c1cnc(Oc2ccccc2)s1 + [H]  101.5
C-H   C[Si](C)(C)c1cnc(Oc2c[c]ccc2)s1 + [H]    112.7
C-H   C[Si](C)(C)c1cnc(Oc2[c]cccc2)s1 + [H]    113.3
C-H   C[Si](C)(C)c1cnc(Oc2cc[c]cc2)s1 + [H]    113.4
C-H   C[Si](C)(C)c1[c]nc(Oc2ccccc2)s1 + [H]    113.4
C-Si  C[Si](C)C + [c]1cnc(Oc2ccccc2)s1         114.4

O=CC(O)C(O)c1cccs1

bond  radicals formed             bond dissociation enthalpy (kcal/mol)
C-C   O=C[CH]O + O[CH]c1cccs1     56.2
C-C   [CH]=O + O[CH]C(O)c1cccs1   80.6
C-H   O=CC(O)[C](O)c1cccs1 + [H]  80.6
C-O   O=CC(O)[CH]c1cccs1 + [OH]   81.8
C-H   O=C[C](O)C(O)c1cccs1 + [H]  81.8
C-O   O=C[CH]C(O)c1cccs1 + [OH]   90.1
C-H   O=[C]C(O)C(O)c1cccs1 + [H]  92.8
C-C   O=CC(O)[CH]O + [c]1cccs1    103.4
O-H   [O]C(c1cccs1)C(O)C=O + [H]  107.6
O-H   [O]C(C=O)C(O)c1cccs1 + [H]  109.8
C-H   O=CC(O)C(O)c1[c]ccs1 + [H]  115.3
C-H   O=CC(O)C(O)c1c[c]cs1 + [H]  115.6
C-H   O=CC(O)C(O)c1cc[c]s1 + [H]  117.8

Cc1ncc2c(n1)OCCC2

bond  radicals formed              bond dissociation enthalpy (kcal/mol)
C-H   Cc1ncc2c(n1)OCC[CH]2 + [H]   87.3
C-H   [CH2]c1ncc2c(n1)OCCC2 + [H]  92.5
C-H   Cc1ncc2c(n1)O[CH]CC2 + [H]   96.0
C-H   Cc1ncc2c(n1)OC[CH]C2 + [H]   100.6
C-C   [CH3] + [c]1ncc2c(n1)OCCC2   102.5
C-H   Cc1n[c]c2c(n1)OCCC2 + [H]    106.4

CC(=O)Oc1cccc2cc(C(F)(F)F)[nH]c12

bond  radicals formed                              bond dissociation enthalpy (kcal/mol)
C-O   C[C]=O + [O]c1cccc2cc(C(F)(F)F)[nH]c12       70.3
N-H   CC(=O)Oc1cccc2c1[N]C(C(F)(F)F)=C2 + [H]      94.2
C-C   [CH3] + O=[C]Oc1cccc2cc(C(F)(F)F)[nH]c12     94.7
C-H   [CH2]C(=O)Oc1cccc2cc(C(F)(F)F)[nH]c12 + [H]  98.4
C-O   CC([O])=O + FC(F)(F)c1cc2ccc[c]c2[nH]1       101.5
C-H   CC(=O)Oc1c[c]cc2cc(C(F)(F)F)[nH]c12 + [H]    113.6
C-H   CC(=O)Oc1cc[c]c2cc(C(F)(F)F)[nH]c12 + [H]    114.1
C-H   CC(=O)Oc1[c]ccc2cc(C(F)(F)F)[nH]c12 + [H]    114.9
C-C   CC(=O)Oc1cccc2c[c][nH]c12 + F[C](F)F         115.7
C-F   CC(=O)Oc1cccc2cc([C](F)F)[nH]c12 + [F]       118.1
C-H   CC(=O)Oc1cccc2[c]c(C(F)(F)F)[nH]c12 + [H]    121.0